# Bond lengths and angles, calculated (gas phase, atoms numbered as in the SMILES, hydrogens last)

## C[C@@H](/N=N/[C@H]1Cc2ncccc2CS1)O[C@@H](N)c1cncc(Br)c1

bond,length (Å)
C1-C2,1.521
C2-N3,1.479
N3=N4,1.236
N4-C5,1.470
C5-C6,1.528
C6-C7,1.500
C7:N8,1.334
N8:C9,1.337
C9:C10,1.388
C10:C11,1.389
C11:C12,1.388
C12-C13,1.496
C13-S14,1.827
C2-O15,1.398
O15-C16,1.433
C16-N17,1.437
C16-C18,1.514
C18:C19,1.396
C19:N20,1.336
N20:C21,1.333
C21:C22,1.386
C22-Br23,1.888
C22:C24,1.385
S14-C5,1.811
C24:C18,1.391
C12:C7,1.397
C1-H25,1.088
C1-H26,1.088
C1-H27,1.090
C2-H28,1.090
C5-H29,1.091
C6-H30,1.089
C6-H31,1.092
C9-H32,1.083
C10-H33,1.081
C11-H34,1.082
C13-H35,1.088
C13-H36,1.091
C16-H37,1.090
N17-H38,1.009
N17-H39,1.012
C19-H40,1.079
C21-H41,1.082
C24-H42,1.080

angle,value (degrees)
C1-C2-N3,106.7
C1-C2-O15,115.8
N3-C2-O15,115.5
C2-N3-N4,113.3
N3-N4-C5,112.6
N4-C5-C6,107.5
N4-C5-S14,107.4
C6-C5-S14,112.7
C5-C6-C7,110.4
C6-C7-N8,118.1
C6-C7-C12,118.2
N8-C7-C12,123.6
C7-N8-C9,117.3
N8-C9-C10,123.6

## O=C([C@@H](F)O[C@@]1(F)SCCC[C@@H]1Cc1ncns1)N1CCCCC1

bond,length (Å)
O1=C2,1.222
C2-C3,1.530
C3-F4,1.379
C3-O5,1.393
O5-C6,1.390
C6-F7,1.388
C6-S8,1.813
S8-C9,1.810
C9-C10,1.518
C10-C11,1.523
C11-C12,1.529
C12-C13,1.536
C13-C14,1.492
C14:N15,1.312
N15:C16,1.363
C16:N17,1.314
N17:S18,1.647
C2-N19,1.349
N19-C20,1.457
C20-C21,1.523
C21-C22,1.525
C22-C23,1.525
C23-C24,1.523
C12-C6,1.522
S18:C14,1.710
C24-N19,1.458
C3-H25,1.086
C9-H26,1.090
C9-H27,1.089
C10-H28,1.092
C10-H29,1.092
C11-H30,1.094
C11-H31,1.091
C12-H32,1.091
C13-H33,1.091
C13-H34,1.089
C16-H35,1.079
C20-H36,1.085
C20-H37,1.094
C21-H38,1.091
C21-H39,1.092
C22-H40,1.094
C22-H41,1.090
C23-H42,1.092
C23-H43,1.091
C24-H44,1.082
C24-H45,1.095

angle,value (degrees)
O1-C2-C3,117.1
O1-C2-N19,124.4
C3-C2-N19,118.5
C2-C3-F4,110.4
C2-C3-O5,109.5
F4-C3-O5,109.1
C3-O5-C6,117.4
O5-C6-F7,108.1
O5-C6-S8,110.4
O5-C6-C12,107.7
F7-C6-S8,108.7
F7-C6-C12,108.2
S8-C6-C12,113.5
C6-S8-C9,96.9